Computed deprotonation enthalpies (isolated molecules, 298.15 K, ±0.5 kcal/mol)

CC(C)CNC(=O)CC(=O)O:

ion formed: atom | deprotonation enthalpy (kcal/mol)
CC(C)CNC(=O)CC(=O)[O-]: O | 330.6
CC(C)C[N-]C(=O)CC(=O)O: N | 337.3
CC(C)CNC(=O)[CH-]C(=O)O: C | 341.0

CC(C)CNC(=O)CC(C)(C)C:

CC(C)C[N-]C(=O)CC(C)(C)C: N | 357.4
CC(C)CNC(=O)[CH-]C(C)(C)C: C | 373.2

CC(C)CNC(=O)CC(F)(F)F:

CC(C)C[N-]C(=O)CC(F)(F)F: N | 350.2
CC(C)CNC(=O)[CH-]C(F)(F)F: C | 356.1